## Enthalpies of isomers of C16H23NO2, calculated (isolated molecules, 298.15 K, from a machine-learned potential, ±0.3 kcal/mol)

isomer,enthalpy above the lowest of these (kcal/mol)
O[C@H](c1ccccc1)[C@@H]1CCN[C@H]2COCC[C@@H]2C1,0.0
O[C@H](c1ccccc1)[C@H]1CCN[C@H]2COCC[C@@H]2C1,1.5
O[C@H](c1ccccc1)[C@@H]1CCN[C@H]2COCC[C@H]2C1,3.3
O[C@H](c1ccccc1)[C@H]1CCN[C@@H]2COCC[C@@H]2C1,4.0